Conformers (computed, isolated molecules, atoms numbered as in the SMILES, hydrogens last, ±0.4 kJ/mol):

CC(=O)N[C@H]1O[C@@H]1Br

| conformer | shape | ΔE (kJ/mol) |
| --- | --- | --- |
| 1 | C1-C2-N4-C5 176°; C2-N4-C5-O6 -65° | 0.0 |
| 2 | C1-C2-N4-C5 11°; C2-N4-C5-O6 94° | 1.7 |
| 3 | C1-C2-N4-C5 2°; C2-N4-C5-O6 -158° | 11.9 |

C[C@H](C1CCCCC1)n1cnnc1

| conformer | shape | ΔE (kJ/mol) |
| --- | --- | --- |
| 1 | C1-C2-C3-C4 57°; C1-C2-N9-C10 64°; C2 on C3 equatorial | 0.0 |
| 2 | C1-C2-C3-C4 173°; C1-C2-N9-C10 -136°; C2 on C3 equatorial | 1.3 |
| 3 | C1-C2-C3-C4 -62°; C1-C2-N9-C10 -155°; C2 on C3 equatorial | 3.6 |
| 4 | C1-C2-C3-C4 -179°; C1-C2-N9-C10 63°; C2 on C3 axial | 5.9 |
| 5 | C1-C2-C3-C4 -62°; C1-C2-N9-C10 -136°; C2 on C3 axial | 19.8 |

C=Cc1cccc(C#N)c1

| conformer | shape | ΔE (kJ/mol) |
| --- | --- | --- |
| 1 | C1-C2-C3-C4 -172° | 0.0 |
| 2 | C1-C2-C3-C4 0° | 0.0 |

CO[C@H]1C[C@H]2C[C@](C#N)(CCO)CCC[C@@]2([Si](C)(C)C)O1

| conformer | shape | ΔE (kJ/mol) |
| --- | --- | --- |
| 1 | C1-O2-C3-C4 -180°; C6-C7-C10-C11 73°; C7-C10-C11-O12 -172°; C10-C11-O12-H35 -173°; C15-C16-Si17-C18 169° | 0.0 |
| 2 | C1-O2-C3-C4 -180°; C6-C7-C10-C11 72°; C7-C10-C11-O12 -74°; C10-C11-O12-H35 174°; C15-C16-Si17-C18 -71° | 0.0 |
| 3 | C1-O2-C3-C4 180°; C6-C7-C10-C11 175°; C7-C10-C11-O12 79°; C10-C11-O12-H35 71°; C15-C16-Si17-C18 171° | 0.5 |
| 4 | C1-O2-C3-C4 180°; C6-C7-C10-C11 61°; C7-C10-C11-O12 -77°; C10-C11-O12-H35 -86°; C15-C16-Si17-C18 -70° | 1.9 |
| 5 | C1-O2-C3-C4 -179°; C6-C7-C10-C11 71°; C7-C10-C11-O12 -179°; C10-C11-O12-H35 68°; C15-C16-Si17-C18 168° | 3.3 |

CO[C@H]1C[C@H]2C[C@@](C#N)(CCO)CCC[C@]2([Si](C)(C)C)O1

| conformer | shape | ΔE (kJ/mol) |
| --- | --- | --- |
| 1 | C1-O2-C3-C4 173°; C6-C7-C10-C11 -70°; C7-C10-C11-O12 -83°; C10-C11-O12-H35 69°; C15-C16-Si17-C18 47° | 0.0 |
| 2 | C1-O2-C3-C4 172°; C6-C7-C10-C11 -159°; C7-C10-C11-O12 84°; C10-C11-O12-H35 -73°; C15-C16-Si17-C18 38° | 1.0 |
| 3 | C1-O2-C3-C4 172°; C6-C7-C10-C11 -57°; C7-C10-C11-O12 77°; C10-C11-O12-H35 179°; C15-C16-Si17-C18 -78° | 1.9 |
| 4 | C1-O2-C3-C4 174°; C6-C7-C10-C11 -172°; C7-C10-C11-O12 175°; C10-C11-O12-H35 -178°; C15-C16-Si17-C18 -70° | 2.6 |
| 5 | C1-O2-C3-C4 172°; C6-C7-C10-C11 -54°; C7-C10-C11-O12 76°; C10-C11-O12-H35 74°; C15-C16-Si17-C18 -78° | 5.7 |

O=CN(CCc1ccccc1)CB(O)O

| conformer | shape | ΔE (kJ/mol) |
| --- | --- | --- |
| 1 | O1-C2-N3-C4 -173°; C2-N3-C4-C5 108°; N3-C4-C5-C6 180°; C4-C5-C6-C7 -93°; C2-N3-C12-B13 -70°; hydrogen bond O15-H···O1 1.85 Å | 0.0 |
| 2 | O1-C2-N3-C4 178°; C2-N3-C4-C5 -89°; N3-C4-C5-C6 -58°; C4-C5-C6-C7 -78°; C2-N3-C12-B13 62°; hydrogen bond O14-H···O1 1.79 Å | 2.0 |
| 3 | O1-C2-N3-C4 -180°; C2-N3-C4-C5 -88°; N3-C4-C5-C6 -59°; C4-C5-C6-C7 97°; C2-N3-C12-B13 -69°; hydrogen bond O15-H···O1 1.83 Å | 3.8 |